Calculated enthalpies of homolysis of C#CCOC(=O)C(N)SC (isolated molecules, 298.15 K, some bonds left out, ±2 kJ/mol)

bond: radicals formed; enthalpy of homolysis (kJ/mol)
C-H: [C]#CCOC(=O)C(N)SC + [H]; 560
C-C: [C]#C + [CH2]OC(=O)C(N)SC; 507
N-H: C#CCOC(=O)C([NH])SC + [H]; 424
C-O: C#CC[O] + CSC(N)[C]=O; 420
C-H: C#CCOC(=O)C(N)S[CH2] + [H]; 395
C-H: C#C[CH]OC(=O)C(N)SC + [H]; 367
C-C: C#CCO[C]=O + CS[CH]N; 350
C-H: C#CCOC(=O)[C](N)SC + [H]; 331
C-S: C#CCOC(=O)C(N)[S] + [CH3]; 316
C-N: C#CCOC(=O)[CH]SC + [NH2]; 308
C-S: C#CCOC(=O)[CH]N + C[S]; 228